One bond to hydrogen stretched or pressed: computed positions (bohr) and forces (hartree/bohr, ±0.00018); atoms in the order of the SMILES, hydrogens last

molecule,bond,relaxed length (bohr),length (bohr),"force on H, away from its neighbour (hartree/bohr)",energy above the relaxed shape (hartree)
CC#C/C=C(\C(=O)OC)C1CC1,C11–H21,2.039,1.875,0.0769,0.0058
CC(C)/C=N\OC(=O)CC(=O)O,C1–H15,2.061,1.896,0.0720,0.0055
N#C[C@@](N)(CCCl)Oc1ccccc1,C6–H20,2.051,2.665,-0.0880,0.0367

CC#C/C=C(\C(=O)OC)C1CC1

atom,x (bohr),y (bohr),z (bohr),Fx (hartree/bohr),Fy (hartree/bohr),Fz (hartree/bohr)
C1,3.986,4.822,-6.043,-0.0007,0.0002,0.0000
C2,3.512,3.082,-3.963,0.0001,0.0005,-0.0003
C3,2.986,1.666,-2.250,0.0000,-0.0001,0.0002
C4,2.585,-0.015,-0.202,-0.0008,-0.0001,0.0000
C5,0.357,-0.904,0.658,0.0005,0.0001,-0.0001
C6,-2.051,-0.176,-0.599,-0.0001,-0.0004,0.0003
O7,-2.327,1.519,-2.095,0.0000,0.0002,-0.0002
O8,-3.958,-1.692,0.143,-0.0001,-0.0001,0.0000
C9,-6.334,-1.121,-1.010,0.0003,0.0000,0.0000
C10,0.199,-2.651,2.851,-0.0003,0.0007,-0.0007
C11,2.171,-2.645,4.883,-0.0176,0.0654,-0.0299
C12,-0.418,-1.605,5.423,-0.0003,0.0011,-0.0004
H13,4.613,3.799,-7.714,0.0001,-0.0002,-0.0002
H14,5.445,6.183,-5.544,0.0001,0.0001,0.0001
H15,2.268,5.849,-6.522,0.0005,-0.0002,0.0001
H16,4.277,-0.666,0.747,0.0002,-0.0001,0.0003
H17,-7.660,-2.479,-0.241,0.0000,0.0000,0.0000
H18,-6.199,-1.309,-3.051,-0.0001,0.0000,-0.0001
H19,-6.907,0.797,-0.554,-0.0001,0.0001,0.0001
H20,-0.663,-4.456,2.433,0.0001,0.0000,0.0002
H21,2.637,-4.294,5.643,0.0186,-0.0678,0.0311
H22,3.701,-1.304,4.748,-0.0004,0.0011,-0.0005
H23,-0.587,0.424,5.578,-0.0001,-0.0003,-0.0001
H24,-1.677,-2.679,6.613,0.0001,-0.0001,0.0001

CC(C)/C=N\OC(=O)CC(=O)O

atom,x (bohr),y (bohr),z (bohr),Fx (hartree/bohr),Fy (hartree/bohr),Fz (hartree/bohr)
C1,0.134,5.589,-2.060,0.0415,-0.0373,-0.0380
C2,1.155,3.374,-0.530,0.0016,-0.0012,-0.0015
C3,2.615,4.281,1.795,-0.0006,0.0004,0.0002
C4,-0.975,1.698,0.285,0.0000,0.0002,-0.0002
N5,-0.905,-0.653,0.807,0.0003,-0.0004,0.0000
O6,1.597,-1.581,0.528,-0.0004,0.0001,0.0001
C7,1.756,-4.143,0.759,-0.0004,0.0005,0.0000
O8,3.799,-5.095,0.633,0.0006,-0.0003,0.0000
C9,-0.663,-5.580,1.202,-0.0004,-0.0004,0.0000
C10,-2.439,-5.391,-1.013,0.0000,-0.0004,0.0006
O11,-1.847,-4.831,-3.129,0.0000,0.0001,-0.0003
O12,-4.808,-6.033,-0.345,0.0005,0.0002,0.0001
H13,1.677,6.796,-2.688,0.0009,-0.0009,-0.0008
H14,-0.893,4.946,-3.725,0.0011,-0.0007,-0.0006
H15,-1.040,6.644,-1.010,-0.0445,0.0399,0.0401
H16,2.425,2.247,-1.698,-0.0003,0.0000,0.0006
H17,3.402,2.693,2.836,0.0000,0.0000,0.0001
H18,4.155,5.517,1.218,0.0002,0.0000,-0.0001
H19,1.380,5.348,3.056,0.0003,-0.0001,0.0000
H20,-2.850,2.498,0.515,-0.0001,0.0000,0.0001
H21,-1.622,-4.919,2.892,0.0001,0.0001,-0.0001
H22,-0.142,-7.555,1.449,-0.0001,0.0003,0.0000
H23,-5.809,-5.940,-1.867,-0.0003,-0.0001,-0.0003

N#C[C@@](N)(CCCl)Oc1ccccc1

atom,x (bohr),y (bohr),z (bohr),Fx (hartree/bohr),Fy (hartree/bohr),Fz (hartree/bohr)
N1,-2.060,1.448,5.725,-0.0005,0.0001,0.0006
C2,-0.671,1.521,4.042,0.0007,-0.0002,-0.0006
C3,1.159,1.540,1.909,-0.0004,0.0000,-0.0016
N4,0.526,3.625,0.330,0.0000,0.0001,-0.0003
C5,3.832,1.774,3.002,0.0057,0.0002,0.0035
C6,5.941,1.014,1.225,0.0663,0.0043,0.0344
Cl7,6.363,3.141,-1.382,0.0004,-0.0026,0.0038
O8,1.111,-0.922,0.737,0.0008,0.0001,0.0004
C9,-1.036,-1.498,-0.636,-0.0011,-0.0002,-0.0005
C10,-1.030,-1.082,-3.231,-0.0003,-0.0005,0.0003
C11,-3.145,-1.735,-4.648,0.0004,0.0002,-0.0004
C12,-5.248,-2.789,-3.474,0.0001,0.0002,-0.0006
C13,-5.228,-3.206,-0.881,0.0005,0.0001,0.0010
C14,-3.120,-2.567,0.555,0.0002,0.0002,-0.0012
H15,-1.238,3.467,-0.387,0.0001,0.0000,0.0002
H16,1.795,3.834,-1.082,-0.0003,0.0000,0.0002
H17,4.085,3.698,3.678,-0.0002,0.0002,0.0001
H18,3.955,0.505,4.622,-0.0002,0.0001,-0.0004
H19,5.604,-0.837,0.415,0.0052,-0.0003,0.0022
H20,8.263,1.019,2.533,-0.0773,-0.0019,-0.0420
H21,0.635,-0.290,-4.109,0.0001,0.0002,-0.0001
H22,-3.143,-1.426,-6.668,-0.0001,-0.0001,0.0004
H23,-6.887,-3.293,-4.581,-0.0002,-0.0001,0.0000
H24,-6.850,-4.040,0.036,-0.0001,0.0000,-0.0001
H25,-3.075,-2.896,2.568,0.0000,-0.0001,0.0006